## Computed bonds broken and formed (isolated molecules, 298.15 K, bond dissociation enthalpies in kJ/mol, ±2 kJ/mol)

O=CC1C=C1c1cccs1 + Cl → O=CC1C=C1c1sccc1Cl + [H][H]
Broken: C-H in O=CC1C=C1c1cccs1 488.7, Cl-H in Cl 431.1
Formed: C-Cl in O=CC1C=C1c1sccc1Cl 413.7, H-H in [H][H] 435.4
ΔH = 919.8 - 849.1 = 70.7 kJ/mol

CC(=O)c1cc2ccc(CN)cc2o1 + Br → CC(=O)c1cc2ccc(Br)cc2o1 + CN
Broken: C-C in CC(=O)c1cc2ccc(CN)cc2o1 400.2, Br-H in Br 364.7
Formed: C-Br in CC(=O)c1cc2ccc(Br)cc2o1 342.3, C-H in CN 387.8
ΔH = 764.9 - 730.1 = 34.8 kJ/mol